Calculated geometry and vibrations (isolated molecules, Å, at the energy minimum)

CN(C(=O)c1cnc(C(/C=N/O)=N/O)o1)C(C)(C)C, C11H16N4O4

Harmonic vibrations (cm^-1): 22, 33, 40, 69, 85, 106, 134, 156, 171, 176, 194, 226, 239, 253, 256, 263, 298, 308, 320, 338, 363, 379, 395, 412, 424, 433, 464, 474, 493, 527, 570, 605, 632, 694, 727, 753, 762, 775, 884, 889, 918, 941, 947, 961, 968, 982, 991, 1022, 1051, 1058, 1070, 1103, 1146, 1153, 1163, 1190, 1230, 1262, 1270, 1275, 1297, 1305, 1399, 1403, 1404, 1423, 1430, 1465, 1478, 1481, 1493, 1502, 1503, 1506, 1520, 1529, 1536, 1539, 1587, 1603, 1623, 1676, 1701, 3034, 3043, 3046, 3052, 3105, 3112, 3118, 3126, 3133, 3142, 3166, 3176, 3184, 3288, 3412, 3828
Zero-point energy: 732.2 kJ/mol
Entropy at 298.15 K (vibrations below 60 cm^-1 counted as 60): 590.6 J/(mol K)
Rotational constants (GHz): 0.946, 0.158, 0.142

35
CN(C(=O)c1cnc(C(/C=N/O)=N/O)o1)C(C)(C)C C11H16N4O4
C 0.33 -1.20 1.39
N 1.11 -1.25 0.17
C 0.50 -1.11 -1.04
O 0.86 -1.62 -2.09
C -0.68 -0.21 -1.11
C -1.67 -0.13 -2.04
N -2.49 0.94 -1.74
C -1.97 1.45 -0.66
C -2.47 2.61 0.06
C -3.61 3.29 -0.56
N -4.12 4.33 -0.01
O -5.18 4.83 -0.74
N -1.86 2.91 1.16
O -2.30 3.98 1.86
O -0.87 0.82 -0.22
C 2.44 -1.93 0.23
C 3.05 -1.66 1.61
C 3.39 -1.34 -0.81
C 2.27 -3.43 0.02
H 0.68 -0.43 2.07
H -0.72 -1.02 1.17
H 0.38 -2.17 1.90
H -1.82 -0.76 -2.90
H -4.00 2.90 -1.49
H -5.46 5.59 -0.23
H -3.05 4.39 1.39
H 2.49 -2.12 2.42
H 3.13 -0.59 1.80
H 4.06 -2.08 1.62
H 3.45 -0.25 -0.69
H 4.38 -1.75 -0.64
H 3.08 -1.56 -1.82
H 1.59 -3.85 0.77
H 3.23 -3.93 0.12
H 1.87 -3.63 -0.97

CN(C(=O)c1nnoc1[Si](C)(C)C)c1cnc(Cl)cc1OCCF, C14H18ClFN4O3Si

Harmonic vibrations (cm^-1): 10, 24, 36, 41, 58, 68, 71, 82, 96, 100, 108, 129, 134, 145, 146, 149, 166, 167, 193, 202, 204, 218, 232, 261, 271, 283, 301, 318, 341, 375, 389, 407, 440, 464, 486, 511, 574, 585, 604, 629, 642, 660, 666, 687, 689, 709, 716, 742, 764, 774, 778, 795, 850, 858, 873, 874, 877, 894, 925, 953, 979, 1001, 1021, 1095, 1106, 1121, 1132, 1144, 1149, 1155, 1202, 1263, 1270, 1286, 1290, 1294, 1299, 1302, 1310, 1317, 1354, 1382, 1408, 1417, 1447, 1449, 1453, 1460, 1462, 1465, 1469, 1472, 1481, 1491, 1497, 1503, 1516, 1534, 1586, 1613, 1633, 1695, 3029, 3031, 3032, 3032, 3049, 3062, 3089, 3108, 3110, 3113, 3121, 3122, 3134, 3140, 3142, 3172, 3178, 3239
Zero-point energy: 826.5 kJ/mol
Entropy at 298.15 K (vibrations below 60 cm^-1 counted as 60): 733.3 J/(mol K)
Rotational constants (GHz): 0.361, 0.128, 0.121

42
CN(C(=O)c1nnoc1[Si](C)(C)C)c1cnc(Cl)cc1OCCF C14H18ClFN4O3Si
C 1.12 0.48 3.29
N 0.13 0.63 2.23
C -0.08 -0.46 1.44
O 0.52 -1.51 1.65
C -1.05 -0.42 0.33
N -2.01 0.55 0.10
N -2.65 0.28 -0.94
O -2.12 -0.95 -1.48
C -1.14 -1.35 -0.66
Si -0.22 -2.96 -1.08
C -0.64 -4.23 0.21
C 1.60 -2.60 -1.18
C -0.88 -3.47 -2.75
C -0.29 1.95 1.91
C -1.02 2.68 2.83
N -1.40 3.96 2.65
C -1.05 4.51 1.51
Cl -1.53 6.15 1.26
C -0.32 3.89 0.50
C 0.07 2.58 0.71
O 0.76 1.84 -0.18
C 0.91 2.36 -1.49
C 1.41 1.25 -2.37
F 2.70 0.91 -2.03
H 1.00 1.30 3.99
H 0.96 -0.47 3.79
H 2.13 0.49 2.88
H -0.14 -5.17 -0.01
H -1.72 -4.42 0.24
H -0.32 -3.89 1.20
H 1.98 -2.24 -0.22
H 2.14 -3.52 -1.43
H 1.83 -1.86 -1.94
H -0.42 -4.41 -3.06
H -1.96 -3.61 -2.72
H -0.66 -2.72 -3.51
H -1.32 2.22 3.75
H -0.08 4.44 -0.40
H -0.06 2.70 -1.87
H 1.62 3.19 -1.49
H 1.40 1.57 -3.41
H 0.78 0.36 -2.25